## Calculated conformers (isolated molecules, atoms numbered as in the SMILES, hydrogens last, machine-learned potential, ±0.4 kJ/mol)

### CCO/C(=N\O)c1nnccc1Br

conformer: shape | relative energy (kJ/mol)
- 1: C1-C2-O3-C4 -60°; C2-O3-C4-N5 149°; C4-N5-O6-H19 1°; O3-C4-C7-N8 -42° | 0.0
- 2: C1-C2-O3-C4 -166°; C2-O3-C4-N5 155°; C4-N5-O6-H19 0°; O3-C4-C7-N8 -44° | 1.0
- 3: C1-C2-O3-C4 -147°; C2-O3-C4-N5 -48°; C4-N5-O6-H19 -179°; O3-C4-C7-N8 -53° | 2.3
- 4: C1-C2-O3-C4 -72°; C2-O3-C4-N5 152°; C4-N5-O6-H19 -179°; O3-C4-C7-N8 106° | 2.4
- 5: C1-C2-O3-C4 134°; C2-O3-C4-N5 -60°; C4-N5-O6-H19 -178°; O3-C4-C7-N8 -52° | 4.9

### C=C(C)C/C(=N/Cc1ccc(N)cc1)OC

- 1: C1-C2-C4-C5 -133°; C2-C4-C5-N6 -103°; C5-N6-C7-C8 -85°; N6-C7-C8-C9 -73°; C10-C11-N12-H28 -155° | 0.0
- 2: C1-C2-C4-C5 -8°; C2-C4-C5-N6 106°; C5-N6-C7-C8 -80°; N6-C7-C8-C9 -68°; C10-C11-N12-H28 -28° | 4.3
- 3: C1-C2-C4-C5 -130°; C2-C4-C5-N6 -101°; C5-N6-C7-C8 -176°; N6-C7-C8-C9 159°; C10-C11-N12-H28 -155° | 4.4

### C/C=C/CC(=O)N=[N+]=[N-]

- 1: C2-C3-C4-C5 -129°; C3-C4-C5-O6 -8°; C4-C5-N7-N8 179° | 0.0
- 2: C2-C3-C4-C5 113°; C3-C4-C5-O6 -116°; C4-C5-N7-N8 -178° | 0.4
- 3: C2-C3-C4-C5 -117°; C3-C4-C5-O6 -80°; C4-C5-N7-N8 -177° | 1.0
- 4: C2-C3-C4-C5 -11°; C3-C4-C5-O6 93°; C4-C5-N7-N8 178° | 4.7

### C/C=C\CC(=O)N=[N+]=[N-]

- 1: C2-C3-C4-C5 85°; C3-C4-C5-O6 -105°; C4-C5-N7-N8 -176° | 0.0
- 2: C2-C3-C4-C5 92°; C3-C4-C5-O6 -105°; C4-C5-N7-N8 -177° | 0.0
- 3: C2-C3-C4-C5 96°; C3-C4-C5-O6 -109°; C4-C5-N7-N8 -177° | 0.1
- 4: C2-C3-C4-C5 -106°; C3-C4-C5-O6 111°; C4-C5-N7-N8 177° | 0.2

### OC(O)(Cc1ccccc1)Cc1ccc(Cl)cc1

- 1: H19-O1-C2-O3 58°; O1-C2-O3-H20 64°; O1-C2-C4-C5 -68°; C2-C4-C5-C6 -97°; O1-C2-C11-C12 54° | 0.0
- 2: H19-O1-C2-O3 -49°; O1-C2-O3-H20 -71°; O1-C2-C4-C5 68°; C2-C4-C5-C6 96°; O1-C2-C11-C12 175° | 2.9
- 3: H19-O1-C2-O3 50°; O1-C2-O3-H20 68°; O1-C2-C4-C5 -174°; C2-C4-C5-C6 -75°; O1-C2-C11-C12 -67° | 3.5
- 4: H19-O1-C2-O3 46°; O1-C2-O3-H20 66°; O1-C2-C4-C5 -67°; C2-C4-C5-C6 -104°; O1-C2-C11-C12 -68° | 5.7
- 5: H19-O1-C2-O3 61°; O1-C2-O3-H20 60°; O1-C2-C4-C5 -171°; C2-C4-C5-C6 120°; O1-C2-C11-C12 70° | 7.0

### CO/C(COC(F)(F)F)=N/C[S@](C)=O

- 1: C1-O2-C3-C4 179°; O2-C3-C4-O5 -52°; C3-C4-O5-C6 -81°; C4-O5-C6-F7 -60°; C3-N10-C11-S12 80° | 0.0
- 2: C1-O2-C3-C4 -180°; O2-C3-C4-O5 -120°; C3-C4-O5-C6 80°; C4-O5-C6-F7 180°; C3-N10-C11-S12 87° | 0.1
- 3: C1-O2-C3-C4 178°; O2-C3-C4-O5 113°; C3-C4-O5-C6 166°; C4-O5-C6-F7 -65°; C3-N10-C11-S12 -92° | 4.6
- 4: C1-O2-C3-C4 -179°; O2-C3-C4-O5 52°; C3-C4-O5-C6 82°; C4-O5-C6-F7 -179°; C3-N10-C11-S12 -85° | 6.1